# Conformers (computed, gas phase, atoms numbered as in the SMILES, hydrogens last, from a machine-learned potential, ±0.4 kJ/mol)

## O=C1N[C@H](C(F)(F)F)[C@@H]1B(O)O

| conformer | shape | relative energy (kJ/mol) |
| --- | --- | --- |
| 1 | N3-C4-C5-F6 -60°; C4-C9-B10-O11 -126°; C9-B10-O11-H16 5°; C9-B10-O12-H17 179°; hydrogen bond O11-H···O1 2.16 Å | 0.00 |
| 2 | N3-C4-C5-F6 -55°; C4-C9-B10-O11 -132°; C9-B10-O11-H16 7°; C9-B10-O12-H17 -7°; hydrogen bond O11-H···O1 2.18 Å | 9.49 |
| 3 | N3-C4-C5-F6 -56°; C4-C9-B10-O11 -131°; C9-B10-O11-H16 -177°; C9-B10-O12-H17 -8° | 19.59 |

## NC(=O)c1cccc2cc(S)[nH]c12

| conformer | shape | relative energy (kJ/mol) |
| --- | --- | --- |
| 1 | H14-N1-C2-O3 9°; N1-C2-C4-C5 -9°; C9-C10-S11-H20 113°; hydrogen bond N12-H···O3 2.11 Å | 0.00 |
| 2 | H14-N1-C2-O3 8°; N1-C2-C4-C5 -7°; C9-C10-S11-H20 -3°; hydrogen bond N12-H···O3 2.08 Å | 5.18 |
| 3 | H14-N1-C2-O3 -149°; N1-C2-C4-C5 -153°; C9-C10-S11-H20 -102° | 18.20 |

## Cc1nnn([Si](C)(C)[C@H](C#N)[Si](C)(C)CBr)n1

| conformer | shape | relative energy (kJ/mol) |
| --- | --- | --- |
| 1 | N4-N5-Si6-C7 3°; N5-Si6-C9-C10 -177°; Si6-C9-Si12-C13 -57°; C9-Si12-C15-Br16 61° | 0.00 |
| 2 | N4-N5-Si6-C7 -157°; N5-Si6-C9-C10 165°; Si6-C9-Si12-C13 47°; C9-Si12-C15-Br16 -55° | 1.73 |
| 3 | N4-N5-Si6-C7 -7°; N5-Si6-C9-C10 -170°; Si6-C9-Si12-C13 72°; C9-Si12-C15-Br16 -175° | 2.62 |
| 4 | N4-N5-Si6-C7 -161°; N5-Si6-C9-C10 169°; Si6-C9-Si12-C13 50°; C9-Si12-C15-Br16 178° | 2.79 |
| 5 | N4-N5-Si6-C7 -79°; N5-Si6-C9-C10 -167°; Si6-C9-Si12-C13 -165°; C9-Si12-C15-Br16 180° | 3.17 |